**Computed acidities (gas phase, 298.15 K, machine-learned potential, ±0.5 kcal/mol)**

C#CC(C)F

ion formed   atom  deprotonation enthalpy (kcal/mol)
[C-]#CC(C)F  C     371.8

CCCC(C)(C)C(N)=O

ion formed            atom  deprotonation enthalpy (kcal/mol)
CCCC(C)(C)C([NH-])=O  N     357.9

Nc1cc(C(=O)O)no1

ion formed            atom  deprotonation enthalpy (kcal/mol)
Nc1cc(C(=O)[O-])no1   O     338.5
[NH-]c1cc(C(=O)O)no1  N     338.9

NC(=O)N1CCCCC1

ion formed          atom  deprotonation enthalpy (kcal/mol)
[NH-]C(=O)N1CCCCC1  N     360.3